Reaction enthalpies from bond strengths, computed (isolated molecules, 298.15 K, bond dissociation enthalpies in kJ/mol, from a machine-learned potential, ±3 kJ/mol)

CC(=O)c1cccc2cc(C(C)(C)C)[nH]c12 + Cl -> CC(=O)c1cccc2cc(C(C)(C)CCl)[nH]c12 + [H][H]; broken C-H in CC(=O)c1cccc2cc(C(C)(C)C)[nH]c12 428.5, Cl-H in Cl 431.1; formed C-Cl in CC(=O)c1cccc2cc(C(C)(C)CCl)[nH]c12 357.1, H-H in [H][H] 435.4; ΔH 859.6 - 792.5 = 67.1 kJ/mol